## Geometry and vibrations (calculated, isolated molecules, Å, at the energy minimum)

### C[Si](C)(CC(N)=O)[C@]12CCNC[C@@H](C=O)[C@H]1CCN2, C13H25N3O2Si

Harmonic vibrations (cm^-1): 21, 52, 67, 76, 83, 96, 112, 123, 149, 155, 166, 174, 191, 199, 206, 221, 224, 236, 256, 269, 286, 291, 326, 362, 395, 402, 436, 483, 510, 518, 557, 584, 594, 636, 667, 680, 694, 696, 709, 746, 760, 771, 800, 816, 843, 858, 876, 879, 890, 898, 902, 931, 959, 962, 998, 1025, 1037, 1053, 1074, 1076, 1098, 1120, 1138, 1154, 1166, 1177, 1194, 1195, 1206, 1236, 1247, 1274, 1282, 1288, 1294, 1307, 1319, 1342, 1355, 1365, 1368, 1370, 1382, 1400, 1421, 1438, 1448, 1452, 1456, 1464, 1466, 1473, 1476, 1493, 1495, 1510, 1516, 1529, 1628, 1736, 1768, 2944, 2982, 2985, 2986, 3014, 3020, 3025, 3027, 3028, 3032, 3061, 3068, 3076, 3083, 3089, 3093, 3102, 3104, 3112, 3123, 3132, 3524, 3533, 3605, 3749
Zero-point energy: 238.2 kcal/mol
Entropy at 298.15 K (vibrations below 60 cm^-1 counted as 60): 628.7 J/(mol K)
Rotational constants (GHz): 0.416, 0.333, 0.272

44
C[Si](C)(CC(N)=O)[C@]12CCNC[C@@H](C=O)[C@H]1CCN2 C13H25N3O2Si
H -2.372 0.443 1.112
H 2.518 1.908 0.168
C 0.290 -0.046 -1.130
H 1.146 -2.612 2.806
H 1.398 3.284 0.218
H -1.357 2.591 -0.205
C 1.525 -1.998 -1.950
C -0.442 2.048 -1.982
H 0.472 2.622 -1.786
C 2.013 -1.053 1.756
C -0.088 0.650 -2.446
H -0.965 0.194 -2.900
C 0.288 -1.584 -1.183
N -2.038 -2.303 -0.773
O 1.538 -2.779 -2.872
H -3.574 -1.161 -0.008
H 2.459 -1.523 -1.598
H -1.238 -1.811 -2.690
H -0.676 -3.304 -1.969
H -2.773 -2.889 -1.144
C 1.194 -0.032 2.494
H 1.329 0.232 -0.925
H -1.044 2.599 -2.704
Si 0.441 1.323 1.399
H -1.454 1.672 2.985
C -1.729 -0.232 0.541
H 0.421 -0.498 3.108
H 0.446 -1.957 -0.165
C -0.949 -2.275 -1.738
H -1.331 -0.966 1.249
C -0.601 0.635 -0.039
H -2.755 -0.366 -1.349
H 2.325 -3.061 1.622
C 1.800 2.445 0.787
N -1.227 1.769 -0.781
C -2.597 -0.990 -0.460
C -0.677 2.298 2.544
H 2.343 2.855 1.641
H 1.874 0.491 3.174
O 2.840 -0.748 0.910
N 1.762 -2.354 2.060
H -0.091 2.726 3.360
H -1.169 3.128 2.033
H 0.725 0.628 -3.171

### C[Si](C)(CC(N)=O)c1nccn1CCCN1CCCCC1, C15H28N4OSi

Harmonic vibrations (cm^-1): 18, 30, 41, 45, 60, 68, 88, 90, 112, 130, 139, 149, 156, 192, 197, 208, 218, 228, 252, 264, 286, 313, 340, 376, 394, 415, 423, 434, 446, 463, 493, 524, 549, 572, 621, 646, 672, 682, 695, 709, 719, 746, 755, 775, 781, 789, 823, 826, 831, 859, 869, 870, 875, 883, 895, 900, 930, 937, 981, 987, 1037, 1047, 1067, 1075, 1082, 1094, 1112, 1128, 1157, 1163, 1171, 1175, 1181, 1188, 1199, 1216, 1235, 1290, 1290, 1297, 1299, 1304, 1313, 1320, 1338, 1361, 1371, 1377, 1385, 1387, 1391, 1395, 1404, 1417, 1426, 1439, 1446, 1456, 1457, 1458, 1469, 1471, 1482, 1489, 1492, 1496, 1497, 1499, 1506, 1518, 1544, 1653, 1749, 2906, 2912, 2937, 3024, 3028, 3029, 3034, 3035, 3049, 3058, 3063, 3068, 3071, 3082, 3084, 3086, 3091, 3099, 3109, 3112, 3117, 3119, 3123, 3124, 3252, 3273, 3450, 3678
Zero-point energy: 268.2 kcal/mol
Entropy at 298.15 K (vibrations below 60 cm^-1 counted as 60): 667.0 J/(mol K)
Rotational constants (GHz): 0.712, 0.122, 0.113

49
C[Si](C)(CC(N)=O)c1nccn1CCCN1CCCCC1 C15H28N4OSi
C -3.175 -1.641 3.205
H -1.131 0.723 1.599
C -1.272 -3.246 3.281
H 2.185 5.687 -1.261
C 1.862 3.067 -3.282
H -0.033 -1.401 -1.668
C -2.692 -2.974 3.758
Si 2.049 1.552 -2.191
C 3.710 1.551 -1.348
H 2.604 0.051 -4.048
H -0.939 -4.236 3.596
H 0.943 4.466 -1.372
H 0.441 -2.616 -0.502
C -1.184 -3.143 1.767
H -3.318 -0.629 1.303
H -0.591 -2.514 3.722
H 3.838 0.687 -0.694
H -1.796 -3.940 1.306
H 2.361 2.868 -4.230
H 4.508 1.536 -2.092
H -3.677 -2.358 1.235
C 0.678 1.669 -0.908
H -2.741 -2.981 4.847
C -0.883 2.547 0.312
O 3.621 4.666 -3.008
H 0.874 -0.020 -3.715
N -0.041 2.781 -0.743
H 0.827 -0.866 1.211
H -1.575 3.293 0.660
N -1.628 -1.833 1.305
C 2.501 4.299 -2.689
H -1.978 -0.760 -0.421
H -2.008 -2.503 -0.671
H -3.350 -3.772 3.402
H 1.833 -0.636 -0.217
H 3.837 2.453 -0.750
H -2.590 -0.828 3.642
C 1.860 0.025 -3.250
C -3.016 -1.602 1.694
C -1.487 -1.692 -0.137
H 0.798 3.227 -3.464
C -0.681 1.286 0.800
H -4.221 -1.468 3.463
C 0.808 -0.622 0.151
N 0.307 0.737 0.024
C -0.037 -1.641 -0.604
H 2.015 -0.896 -2.688
H -0.155 -3.301 1.446
N 1.739 4.949 -1.774

### C[Si](C)(CC(N)=O)c1nnc[nH]1, C6H12N4OSi

Harmonic vibrations (cm^-1): 34, 82, 86, 94, 116, 143, 148, 171, 188, 195, 208, 233, 281, 316, 407, 440, 527, 594, 640, 656, 690, 701, 709, 743, 757, 783, 822, 836, 853, 855, 869, 904, 973, 1008, 1028, 1068, 1143, 1159, 1168, 1212, 1293, 1297, 1326, 1385, 1392, 1454, 1459, 1463, 1470, 1472, 1482, 1530, 1629, 1723, 3029, 3035, 3052, 3112, 3113, 3120, 3121, 3127, 3276, 3481, 3611, 3754
Zero-point energy: 118.7 kcal/mol
Entropy at 298.15 K (vibrations below 60 cm^-1 counted as 60): 492.0 J/(mol K)
Rotational constants (GHz): 1.173, 0.639, 0.478

24
C[Si](C)(CC(N)=O)c1nnc[nH]1 C6H12N4OSi
N -0.159 -3.581 -1.263
N -0.192 -2.278 -1.714
H 1.077 1.822 3.362
C -0.119 -1.483 -0.662
H 2.156 0.622 -1.713
H 0.247 2.852 2.244
H -1.857 0.471 0.950
H -2.130 0.602 -2.145
N 0.489 1.933 2.556
O 0.164 -0.286 2.480
H -1.032 1.965 -2.416
H 1.682 2.094 -0.861
C -0.933 1.033 0.808
H -0.027 -4.376 0.698
H -0.694 0.382 -3.136
H 2.215 0.675 0.048
C 1.651 1.004 -0.826
C -1.083 0.888 -2.253
N -0.040 -2.242 0.471
Si -0.100 0.377 -0.767
H 0.018 -1.858 1.409
C -0.070 -3.525 0.043
C -0.072 0.826 2.017
H -1.190 2.084 0.669

### C[Si](C)(C[C@H](O)[C@H]1C[C@@H]2CC[C@H]2[C@H]2CCC[C@H]21)c1cc[nH]n1, C18H30N2OSi

Harmonic vibrations (cm^-1): 11, 25, 37, 55, 88, 89, 102, 107, 116, 158, 164, 165, 174, 175, 192, 200, 204, 240, 256, 289, 310, 327, 344, 363, 412, 414, 425, 452, 509, 522, 541, 575, 628, 646, 649, 652, 661, 692, 697, 705, 709, 743, 749, 773, 776, 806, 820, 837, 845, 864, 867, 876, 887, 898, 908, 928, 936, 946, 954, 961, 972, 989, 1032, 1035, 1036, 1059, 1069, 1072, 1088, 1095, 1104, 1116, 1141, 1151, 1166, 1174, 1187, 1193, 1198, 1210, 1220, 1234, 1239, 1246, 1253, 1258, 1270, 1273, 1287, 1292, 1301, 1307, 1318, 1320, 1327, 1339, 1345, 1350, 1353, 1374, 1375, 1383, 1388, 1398, 1419, 1425, 1430, 1459, 1462, 1468, 1472, 1477, 1488, 1488, 1493, 1494, 1496, 1510, 1513, 1541, 2955, 3004, 3011, 3014, 3023, 3024, 3027, 3029, 3030, 3034, 3038, 3041, 3051, 3054, 3058, 3067, 3082, 3092, 3096, 3100, 3106, 3108, 3111, 3112, 3114, 3123, 3258, 3277, 3627, 3676
Zero-point energy: 287.3 kcal/mol
Entropy at 298.15 K (vibrations below 60 cm^-1 counted as 60): 653.7 J/(mol K)
Rotational constants (GHz): 0.544, 0.128, 0.111

52
C[Si](C)(C[C@H](O)[C@H]1C[C@@H]2CC[C@H]2[C@H]2CCC[C@H]21)c1cc[nH]n1 C18H30N2OSi
H 1.570 -1.263 -0.506
O -2.162 0.256 -0.261
C -3.919 -1.244 3.995
C 2.203 0.715 -0.042
H 4.318 1.319 -0.023
H 2.902 1.611 -4.493
C 1.537 0.287 -3.393
H -1.470 -3.636 3.063
C -0.021 -0.007 -1.186
H -1.249 -2.058 0.431
C -0.201 0.129 3.619
C -5.112 -0.612 3.730
H 0.342 -1.584 0.996
C -3.020 -0.798 2.995
C -0.893 -2.851 3.552
Si -1.203 -1.191 2.756
H 3.596 1.464 -2.330
H -0.417 -0.852 -1.761
H -1.163 -2.841 4.609
C -0.705 -1.264 0.951
H -1.267 1.157 -2.511
H 4.031 -0.420 0.017
H 4.534 -0.019 -2.349
H 1.557 2.214 -2.492
C 1.985 1.046 -4.662
H 1.990 0.533 1.013
H 0.869 -0.071 3.533
C 2.359 -0.321 -2.276
C 3.673 0.525 -0.400
C 0.815 1.556 -2.954
C 3.646 0.450 -1.926
C 0.737 1.950 -4.447
C 1.482 -0.277 -0.965
N -3.646 0.058 2.176
H 0.811 3.003 -4.711
H 1.894 1.739 -0.265
H -0.396 1.112 3.189
N -4.901 0.154 2.638
C -0.817 0.020 0.121
H -0.452 0.174 4.680
H 0.772 -0.431 -3.706
H -0.467 2.123 -1.297
H -5.559 0.738 2.156
H -2.718 0.299 0.533
H -6.070 -0.646 4.216
H -3.722 -1.935 4.796
H 2.607 -1.360 -2.503
H -0.143 1.516 -4.922
H 2.068 0.490 -5.593
C -0.321 1.289 -1.988
H -0.447 0.870 0.712
H 0.163 -3.118 3.483

### C[Si](C)(C/C=C/[C@H]1CNC[C@H]2CCCCCC[C@@H]21)c1ccnnc1, C20H33N3Si

Harmonic vibrations (cm^-1): 11, 15, 27, 33, 36, 62, 84, 110, 118, 126, 131, 148, 154, 169, 183, 198, 206, 218, 234, 260, 269, 279, 292, 315, 332, 334, 359, 364, 374, 390, 415, 438, 455, 470, 477, 501, 544, 557, 619, 634, 672, 694, 703, 720, 735, 738, 743, 768, 772, 785, 805, 830, 848, 852, 856, 865, 871, 879, 884, 903, 942, 956, 962, 986, 996, 998, 1000, 1009, 1021, 1030, 1046, 1060, 1072, 1085, 1106, 1121, 1122, 1130, 1135, 1146, 1160, 1162, 1167, 1169, 1176, 1180, 1187, 1198, 1231, 1244, 1263, 1284, 1289, 1291, 1294, 1296, 1311, 1319, 1320, 1325, 1331, 1356, 1358, 1358, 1363, 1376, 1378, 1382, 1387, 1394, 1398, 1402, 1406, 1412, 1446, 1459, 1462, 1467, 1472, 1480, 1481, 1486, 1489, 1490, 1492, 1494, 1499, 1510, 1516, 1564, 1611, 1710, 2977, 2996, 3004, 3009, 3014, 3015, 3017, 3019, 3020, 3025, 3028, 3028, 3028, 3040, 3053, 3060, 3064, 3065, 3071, 3072, 3073, 3076, 3084, 3099, 3110, 3111, 3114, 3117, 3130, 3166, 3173, 3192, 3507
Zero-point energy: 315.4 kcal/mol
Entropy at 298.15 K (vibrations below 60 cm^-1 counted as 60): 703.8 J/(mol K)
Rotational constants (GHz): 0.389, 0.101, 0.090

57
C[Si](C)(C/C=C/[C@H]1CNC[C@H]2CCCCCC[C@@H]21)c1ccnnc1 C20H33N3Si
H -1.013 2.936 5.761
H 0.055 2.696 1.575
H -0.732 4.002 4.386
H 1.226 2.664 -4.165
N 0.592 -2.383 5.694
H 0.786 -2.693 -2.327
C 0.151 -1.940 -2.812
C -0.421 3.068 4.855
H -0.804 -0.242 -4.751
C -1.654 -1.456 -0.595
H 0.139 -0.832 -6.089
H 0.988 1.233 -5.902
C 0.638 0.019 5.684
H -1.947 -1.750 -3.264
H -0.858 1.204 -0.159
H 0.625 3.180 5.147
H 0.263 -2.680 -4.803
C 0.207 -0.546 -5.038
H 1.347 2.046 -1.749
H -2.332 -0.696 -0.998
C 0.445 1.859 2.161
C -0.145 0.053 4.541
C 0.939 1.668 -3.820
H -0.434 0.068 -2.449
H -2.769 2.409 2.659
H -2.556 0.677 2.419
C 0.976 -1.223 6.218
H 2.304 -0.668 -2.706
H 0.986 0.923 6.166
H 2.182 0.339 -4.999
H 0.430 -1.592 -0.072
H -0.130 1.733 -3.603
H -1.297 -3.416 -0.966
H -1.989 -1.678 0.420
C 0.484 0.612 1.333
C 1.679 -0.058 -2.051
H 1.585 -1.306 7.108
H 2.138 -0.112 -1.062
H -1.362 -3.407 -3.292
H 1.450 2.134 2.492
C -2.431 1.488 3.137
H 1.721 -1.876 -4.305
C -0.517 -1.212 4.056
C 1.725 1.388 -2.536
C -1.285 -2.460 -2.755
C -0.226 0.402 0.222
C 0.264 -0.648 -2.000
C -0.235 -0.871 -0.563
C 0.632 -1.803 -4.264
N -0.168 -2.376 4.598
H -3.083 1.291 3.989
H 2.770 1.668 -2.695
N -1.799 -2.654 -1.406
Si -0.654 1.643 3.674
C 1.141 0.678 -4.975
H 1.109 -0.195 1.705
H -1.135 -1.308 3.172